Electron affinities of radicals (computed, isolated molecules, 298.15 K, ±2 kJ/mol):

radical	anion	electron affinity (kJ/mol)
CC(C)(CC[O])[N+](=O)[O-]	CC(C)(CC[O-])[N+](=O)[O-]	238
[CH2]S(=O)(=O)C(C)(C)CCO	[CH2-]S(=O)(=O)C(C)(C)CCO	242
CC(C)(CC[O])S(C)(=O)=O	CC(C)(CC[O-])S(C)(=O)=O	257